**Effects of one substituent (computed, isolated molecules, 298.15 K, ±0.03 eV)**

**Bond dissociation enthalpy**

substituent      molecule                             product                                  bond dissociation enthalpy (eV)
dimethylamino    CN(C)COC(=O)C(N)[N+](=O)[O-]         CN(C)CO[C]=O + N[CH][N+](=O)[O-]         3.180
methylsulfonyl   CS(=O)(=O)COC(=O)C(N)[N+](=O)[O-]    CS(=O)(=O)CO[C]=O + N[CH][N+](=O)[O-]    3.181
hydroxy          NC(C(=O)OCO)[N+](=O)[O-]             N[CH][N+](=O)[O-] + O=[C]OCO             3.181
aminomethyl      NCCOC(=O)C(N)[N+](=O)[O-]            NCCO[C]=O + N[CH][N+](=O)[O-]            3.193
methylthio       CSCOC(=O)C(N)[N+](=O)[O-]            CSCO[C]=O + N[CH][N+](=O)[O-]            3.193
trifluoromethyl  NC(C(=O)OCC(F)(F)F)[N+](=O)[O-]      N[CH][N+](=O)[O-] + O=[C]OCC(F)(F)F      3.196
mercapto         NC(C(=O)OCS)[N+](=O)[O-]             N[CH][N+](=O)[O-] + O=[C]OCS             3.200
bromo            NC(C(=O)OCBr)[N+](=O)[O-]            N[CH][N+](=O)[O-] + O=[C]OCBr            3.203
ethynyl          C#CCOC(=O)C(N)[N+](=O)[O-]           C#CCO[C]=O + N[CH][N+](=O)[O-]           3.208
cyclopropyl      NC(C(=O)OCC1CC1)[N+](=O)[O-]         N[CH][N+](=O)[O-] + O=[C]OCC1CC1         3.208
vinyl            C=CCOC(=O)C(N)[N+](=O)[O-]           C=CCO[C]=O + N[CH][N+](=O)[O-]           3.215
methoxycarbonyl  COC(=O)COC(=O)C(N)[N+](=O)[O-]       COC(=O)CO[C]=O + N[CH][N+](=O)[O-]       3.218
acetamido        CC(=O)NCOC(=O)C(N)[N+](=O)[O-]       CC(=O)NCO[C]=O + N[CH][N+](=O)[O-]       3.222
tert-butyl       CC(C)(C)COC(=O)C(N)[N+](=O)[O-]      CC(C)(C)CO[C]=O + N[CH][N+](=O)[O-]      3.223
benzyl           NC(C(=O)OCCc1ccccc1)[N+](=O)[O-]     N[CH][N+](=O)[O-] + O=[C]OCCc1ccccc1     3.233
hydroxymethyl    NC(C(=O)OCCO)[N+](=O)[O-]            N[CH][N+](=O)[O-] + O=[C]OCCO            3.243
acetyl           CC(=O)COC(=O)C(N)[N+](=O)[O-]        CC(=O)CO[C]=O + N[CH][N+](=O)[O-]        3.249
formyl           NC(C(=O)OCC=O)[N+](=O)[O-]           N[CH][N+](=O)[O-] + O=[C]OCC=O           3.251
nitro            NC(C(=O)OC[N+](=O)[O-])[N+](=O)[O-]  N[CH][N+](=O)[O-] + O=[C]OC[N+](=O)[O-]  3.269
carbamoyl        NC(=O)COC(=O)C(N)[N+](=O)[O-]        NC(=O)CO[C]=O + N[CH][N+](=O)[O-]        3.302

substituent     molecule                                product                                bond dissociation enthalpy (eV)
aminomethyl     NCc1ncccc1-c1ccccc1                     NCc1ncc[c]c1-c1ccccc1 + [H]            4.844
dimethylamino   CN(C)c1ncccc1-c1ccccc1                  CN(C)c1ncc[c]c1-c1ccccc1 + [H]         4.853
H               3-phenylpyridine (c1ccc(-c2cccnc2)cc1)  [c]1ccncc1-c1ccccc1 + [H]              4.857
tert-butyl      CC(C)(C)c1ncccc1-c1ccccc1               CC(C)(C)c1ncc[c]c1-c1ccccc1 + [H]      4.857
isopropyl       CC(C)c1ncccc1-c1ccccc1                  CC(C)c1ncc[c]c1-c1ccccc1 + [H]         4.860
ethyl           CCc1ncccc1-c1ccccc1                     CCc1ncc[c]c1-c1ccccc1 + [H]            4.862
cyclopropyl     c1ccc(-c2cccnc2C2CC2)cc1                [c]1ccnc(C2CC2)c1-c1ccccc1 + [H]       4.866
methyl          Cc1ncccc1-c1ccccc1                      Cc1ncc[c]c1-c1ccccc1 + [H]             4.872
methoxy         COc1ncccc1-c1ccccc1                     COc1ncc[c]c1-c1ccccc1 + [H]            4.875
hydroxy         Oc1ncccc1-c1ccccc1                      Oc1ncc[c]c1-c1ccccc1 + [H]             4.880
mercapto        Sc1ncccc1-c1ccccc1                      Sc1ncc[c]c1-c1ccccc1 + [H]             4.881
ethynyl         C#Cc1ncccc1-c1ccccc1                    C#Cc1ncc[c]c1-c1ccccc1 + [H]           4.883
bromo           Brc1ncccc1-c1ccccc1                     Brc1ncc[c]c1-c1ccccc1 + [H]            4.891
chloro          Clc1ncccc1-c1ccccc1                     Clc1ncc[c]c1-c1ccccc1 + [H]            4.891
carbamoyl       NC(=O)c1ncccc1-c1ccccc1                 NC(=O)c1ncc[c]c1-c1ccccc1 + [H]        4.891
formyl          O=Cc1ncccc1-c1ccccc1                    O=Cc1ncc[c]c1-c1ccccc1 + [H]           4.892
fluoro          Fc1ncccc1-c1ccccc1                      Fc1ncc[c]c1-c1ccccc1 + [H]             4.895
methylsulfonyl  CS(=O)(=O)c1ncccc1-c1ccccc1             CS(=O)(=O)c1ncc[c]c1-c1ccccc1 + [H]    4.897
carboxy         O=C(O)c1ncccc1-c1ccccc1                 O=C(O)c1ncc[c]c1-c1ccccc1 + [H]        4.907
nitro           O=[N+]([O-])c1ncccc1-c1ccccc1           O=[N+]([O-])c1ncc[c]c1-c1ccccc1 + [H]  4.913

**Hydrolysis of the C(=O)-O bond with O**

substituent     molecule                   product                        reaction enthalpy (eV)
methoxy         COCOC(=O)NCC(=O)O          COCO + O=C(O)CNC(=O)O          -0.012
fluoro          O=C(O)CNC(=O)OCF           O=C(O)CNC(=O)O + OCF           0.005
bromo           O=C(O)CNC(=O)OCBr          O=C(O)CNC(=O)O + OCBr          0.007
formyl          O=CCOC(=O)NCC(=O)O         O=C(O)CNC(=O)O + O=CCO         0.014
methylsulfonyl  CS(=O)(=O)COC(=O)NCC(=O)O  CS(=O)(=O)CO + O=C(O)CNC(=O)O  0.020
carboxy         O=C(O)CNC(=O)OCC(=O)O      O=C(O)CNC(=O)O + O=C(O)CO      0.039
methylthio      CSCOC(=O)NCC(=O)O          CSCO + O=C(O)CNC(=O)O          0.053
aminomethyl     NCCOC(=O)NCC(=O)O          NCCO + O=C(O)CNC(=O)O          0.087
cyano           N#CCOC(=O)NCC(=O)O         N#CCO + O=C(O)CNC(=O)O         0.087
ethynyl         C#CCOC(=O)NCC(=O)O         C#CCO + O=C(O)CNC(=O)O         0.103
acetamido       CC(=O)NCOC(=O)NCC(=O)O     CC(=O)NCO + O=C(O)CNC(=O)O     0.114
mercapto        O=C(O)CNC(=O)OCS           O=C(O)CNC(=O)O + OCS           0.129
vinyl           C=CCOC(=O)NCC(=O)O         C=CCO + O=C(O)CNC(=O)O         0.130
dimethylamino   CN(C)COC(=O)NCC(=O)O       CN(C)CO + O=C(O)CNC(=O)O       0.139
cyclopropyl     O=C(O)CNC(=O)OCC1CC1       O=C(O)CNC(=O)O + OCC1CC1       0.145
hydroxymethyl   O=C(O)CNC(=O)OCCO          O=C(O)CNC(=O)O + OCCO          0.172
benzyl          O=C(O)CNC(=O)OCCc1ccccc1   O=C(O)CNC(=O)O + OCCc1ccccc1   0.172
ethyl           CCCOC(=O)NCC(=O)O          CCCO + O=C(O)CNC(=O)O          0.176
H               COC(=O)NCC(=O)O            CO + O=C(O)CNC(=O)O            0.182
isopropyl       CC(C)COC(=O)NCC(=O)O       CC(C)CO + O=C(O)CNC(=O)O       0.183